**Molecules in contact (calculated, gas phase, best geometry found, against the relaxed molecules far apart, ±0.004 eV)**

pair: interaction energy (eV) | closest contact
- N=C(N)CS with COC=O (methyl formate): -0.157 | H···O 2.09 Å

19
N=C(N)CS and COC=O, interaction energy -0.157 eV
N -0.096 -0.829 3.341
C -0.225 -0.391 2.148
N 0.136 -1.036 0.984
C -0.857 0.956 1.945
S 0.402 2.244 1.700
H 0.362 -1.739 3.348
H 0.221 -0.455 0.163
H 0.837 -1.750 1.074
H -1.460 0.974 1.039
H -1.471 1.199 2.805
H 0.920 2.145 2.930
C 0.553 -1.094 -2.869
O 0.074 0.137 -3.433
C -0.352 1.025 -2.542
O -0.357 0.870 -1.349
H 1.430 -0.904 -2.255
H -0.223 -1.557 -2.265
H 0.808 -1.721 -3.714
H -0.702 1.927 -3.049